Proton affinities of N#CCC(F)F, calculated (gas phase, 298.15 K, from a machine-learned potential, ±0.4 kcal/mol):

ion formed: atom; proton affinity (kcal/mol)
- [NH+]#CCC(F)F: N; 182.0